## Molecules heated until they break, 1.5 ps at each temperature, calculated

| SMILES | first breaks at (K) | bonds broken | pieces |
| --- | --- | --- | --- |
| [N-]=[N+]=NNNC1C(P)C(CSSC#CNO)C1[SiH2]O | 1800 | C–C, N=N, N–H and N–N | C7H14N2O2PS2Si, 2 N2 and H |
| C=Cc1ccc(C=C)c(C=C)c1C=C | none up to 4000 | none | C14H14 |
| O=C(F)SOOC12CC3CC(C1)CC(C(F)(F)NPBr)(C3)C2 | 1000 | O–O | C11H16BrF2NOP and CFO2S |
| [N-]=[N+]=NB1N(N=[N+]=[N-])BN(N=[N+]=[N-])B(N=[N+]=[N-])N1N=[N+]=[N-] | 1800 | B–N and N=N | B3HN16 and N2 |
| CC(C)(C(O)(F)F)C12CC([SiH2]C34CC(C(C)(C)C(O)(F)F)(C3)C4)(C1)C2 | 3200 | 3 C–C and C–H | C11H16F2OSi, C7H11F2O and H |
| CNC(=O)NC(=O)C12C3C4(C(=O)NC(=O)NC)C1C1(C(=O)NC(=O)NC)C2(C(=O)NC(=O)NC)C3(C(=O)NC(=O)NC)C41C(=O)NC(=O)NC | 3200 | 3 C–C and 2 N–H | C23H28N10O10 and C3H4N2O2 |
| [SiH3]PPC1CC(PP[SiH3])CC(PP[SiH3])C1 | 3200 | C–H, 3 C–P, 2 P–Si and 2 Si–H | C6H8, P2SiH6, P2SiH5, H2P2, HSi and 2 H |
| O=C(O)N1BNBN(C(=O)O)B1 | none up to 4000 | none | C2H6B3N3O4 |